## Conformers (computed, isolated molecules, atoms numbered as in the SMILES, hydrogens last, from a machine-learned potential, ±0.1 kcal/mol)

### O/C=C\c1ncccc1CO[C@@H]1CS[C@@H](CCO)C1

conformer: shape | relative energy (kcal/mol)
1: H20-O1-C2-C3 -1°; C2-C3-C4-N5 2°; C8-C9-C10-O11 115°; C9-C10-O11-C12 178°; C10-O11-C12-C13 -73°; hydrogen bond O1-H···N5 1.75 Å | 0.00
2: H20-O1-C2-C3 -1°; C2-C3-C4-N5 3°; C8-C9-C10-O11 114°; C9-C10-O11-C12 178°; C10-O11-C12-C13 -72°; hydrogen bond O1-H···N5 1.75 Å | 0.12
3: H20-O1-C2-C3 0°; C2-C3-C4-N5 -1°; C8-C9-C10-O11 -121°; C9-C10-O11-C12 57°; C10-O11-C12-C13 -173°; hydrogen bond O1-H···N5 1.75 Å | 0.25
4: H20-O1-C2-C3 1°; C2-C3-C4-N5 -3°; C8-C9-C10-O11 -116°; C9-C10-O11-C12 66°; C10-O11-C12-C13 -167°; hydrogen bond O1-H···N5 1.74 Å | 0.28
5: H20-O1-C2-C3 1°; C2-C3-C4-N5 -2°; C8-C9-C10-O11 -113°; C9-C10-O11-C12 63°; C10-O11-C12-C13 -100°; hydrogen bond O1-H···N5 1.75 Å | 0.70

### O/C=C\c1ncccc1CO[C@@H]1CS[C@H](CCO)C1

1: H20-O1-C2-C3 1°; C2-C3-C4-N5 -2°; C8-C9-C10-O11 -116°; C9-C10-O11-C12 66°; C10-O11-C12-C13 -91°; hydrogen bond O1-H···N5 1.75 Å | 0.00
2: H20-O1-C2-C3 1°; C2-C3-C4-N5 -2°; C8-C9-C10-O11 -119°; C9-C10-O11-C12 53°; C10-O11-C12-C13 180°; hydrogen bond O1-H···N5 1.74 Å | 0.20
3: H20-O1-C2-C3 0°; C2-C3-C4-N5 0°; C8-C9-C10-O11 -1°; C9-C10-O11-C12 -177°; C10-O11-C12-C13 -71°; hydrogen bond O1-H···N5 1.74 Å | 0.70
4: H20-O1-C2-C3 1°; C2-C3-C4-N5 -3°; C8-C9-C10-O11 -116°; C9-C10-O11-C12 65°; C10-O11-C12-C13 -92°; hydrogen bond O1-H···N5 1.74 Å | 1.24
5: H20-O1-C2-C3 0°; C2-C3-C4-N5 0°; C8-C9-C10-O11 -1°; C9-C10-O11-C12 -175°; C10-O11-C12-C13 -76°; hydrogen bond O1-H···N5 1.73 Å | 1.37